## Proton affinities (calculated, isolated molecules, 298.15 K, ±1.9 kJ/mol)

### O=C(O)C1NCC1Cl

| ion formed | atom | proton affinity (kJ/mol) |
| --- | --- | --- |
| O=C(O)C1[NH2+]CC1Cl | N | 906 |

### O=CCC=NCC=O

| ion formed | atom | proton affinity (kJ/mol) |
| --- | --- | --- |
| O=CCC=[NH+]CC=O | N | 931 |
| O=CCC=NCC=[OH+] | O | 859 |

### NC(=O)c1ccc(N)s1

| ion formed | atom | proton affinity (kJ/mol) |
| --- | --- | --- |
| NC(=[OH+])c1ccc(N)s1 | O | 925 |

### OCc1ccc(F)cn1

| ion formed | atom | proton affinity (kJ/mol) |
| --- | --- | --- |
| OCc1ccc(F)c[nH+]1 | N | 929 |

### O=C(CBr)CC1CC1

| ion formed | atom | proton affinity (kJ/mol) |
| --- | --- | --- |
| [OH+]=C(CBr)CC1CC1 | O | 829 |